Calculated conformers (gas phase, atoms numbered as in the SMILES, hydrogens last, ±0.4 kJ/mol)

CCO[C@]1([C@@H](C)c2cnc[nH]2)CCC[C@H]1C(C)C:

| conformer | shape | relative energy (kJ/mol) |
| --- | --- | --- |
| 1 | C1-C2-O3-C4 -167°; C2-O3-C4-C5 176°; O3-C4-C5-C6 -62°; C4-C5-C7-C8 135°; C14-C15-C16-C17 50°; hydrogen bond N11-H···O3 2.12 Å | 0.0 |
| 2 | C1-C2-O3-C4 149°; C2-O3-C4-C5 72°; O3-C4-C5-C6 -72°; C4-C5-C7-C8 146°; C14-C15-C16-C17 55°; hydrogen bond N11-H···O3 2.06 Å | 4.2 |
| 3 | C1-C2-O3-C4 -177°; C2-O3-C4-C5 108°; O3-C4-C5-C6 -69°; C4-C5-C7-C8 151°; C14-C15-C16-C17 -152°; hydrogen bond N11-H···O3 2.02 Å | 9.4 |
| 4 | C1-C2-O3-C4 -163°; C2-O3-C4-C5 -173°; O3-C4-C5-C6 -180°; C4-C5-C7-C8 -124°; C14-C15-C16-C17 47°; hydrogen bond N11-H···O3 2.11 Å | 11.4 |
| 5 | C1-C2-O3-C4 -166°; C2-O3-C4-C5 77°; O3-C4-C5-C6 61°; C4-C5-C7-C8 -114°; C14-C15-C16-C17 -70° | 12.7 |

CCOc1ncccc1/C(=C/CN(CNO)c1nnon1)SC:

| conformer | shape | relative energy (kJ/mol) |
| --- | --- | --- |
| 1 | C1-C2-O3-C4 82°; C2-O3-C4-N5 0°; C8-C9-C10-C11 -133°; C10-C11-C12-N13 123°; C11-C12-N13-C14 96° | 0.0 |
| 2 | C1-C2-O3-C4 -179°; C2-O3-C4-N5 -1°; C8-C9-C10-C11 -57°; C10-C11-C12-N13 -139°; C11-C12-N13-C14 -128° | 1.5 |
| 3 | C1-C2-O3-C4 -81°; C2-O3-C4-N5 -2°; C8-C9-C10-C11 -102°; C10-C11-C12-N13 118°; C11-C12-N13-C14 -66° | 6.3 |
| 4 | C1-C2-O3-C4 178°; C2-O3-C4-N5 4°; C8-C9-C10-C11 59°; C10-C11-C12-N13 140°; C11-C12-N13-C14 -59° | 11.4 |
| 5 | C1-C2-O3-C4 -178°; C2-O3-C4-N5 -4°; C8-C9-C10-C11 -67°; C10-C11-C12-N13 -66°; C11-C12-N13-C14 -59° | 11.8 |